Relaxed molecules: calculated positions (Å); atoms in the order of the SMILES, hydrogens last

atom,x (Å),y (Å),z (Å)
C1,-1.269,-1.744,-3.566
C2,-0.717,-2.720,-2.848
C3,-0.929,-2.953,-1.377
C4,-2.057,-2.152,-0.815
C5,-2.004,-1.170,0.094
C6,-0.772,-0.659,0.729
O7,0.354,-1.072,0.579
O8,-1.074,0.380,1.531
C9,0.043,0.974,2.216
C10,0.824,1.877,1.286
C11,1.934,2.605,2.007
C12,2.845,3.447,1.154
O13,2.079,2.510,3.207
H14,-1.050,-1.638,-4.619
H15,-1.943,-1.022,-3.125
H16,-0.038,-3.412,-3.333
H17,-1.162,-4.013,-1.230
H18,-0.007,-2.750,-0.838
H19,-3.039,-2.395,-1.207
H20,-2.914,-0.677,0.403
H21,-0.395,1.538,3.033
H22,0.679,0.192,2.621
H23,0.161,2.621,0.834
H24,1.253,1.299,0.466
H25,3.559,3.972,1.780
H26,2.263,4.159,0.569
H27,3.375,2.807,0.448

Bonds of each atom but hydrogen, with their lengths:
C1: C2 1.331, H14 1.081, H15 1.082
C2: C1 1.331, C3 1.504, H16 1.084
C3: C2 1.504, C4 1.493, H17 1.095, H18 1.087
C4: C3 1.493, C5 1.339, H19 1.085
C5: C4 1.339, C6 1.477, H20 1.080
C6: C5 1.477, O7 1.209, O8 1.347
O7: C6 1.209
O8: C6 1.347, C9 1.439
C9: O8 1.439, C10 1.513, H21 1.085, H22 1.086
C10: C9 1.513, C11 1.511, H23 1.094, H24 1.091
C11: C10 1.511, C12 1.505, O13 1.212
C12: C11 1.505, H25 1.085, H26 1.090, H27 1.090
O13: C11 1.212

Double bonds: C1=C2, C4=C5, C6=O7, C11=O13

C4=C5 Z: C3 and C6 on the same side

SMILES: C=CC/C=C\C(=O)OCCC(C)=O

atom,x (Å),y (Å),z (Å)
C1,2.770,0.001,1.316
S2,1.741,1.452,1.613
C3,0.564,1.247,0.264
C4,-0.496,0.198,0.568
C5,-1.515,0.659,1.576
F6,-2.103,1.843,1.163
O7,-1.218,-0.120,-0.637
C8,-0.616,-1.005,-1.456
C9,-1.441,-1.241,-2.685
O10,0.443,-1.524,-1.211
H11,2.198,-0.920,1.389
H12,3.542,0.002,2.081
H13,3.235,0.063,0.336
H14,1.109,0.967,-0.635
H15,0.088,2.212,0.099
H16,-0.027,-0.713,0.940
H17,-1.025,0.838,2.530
H18,-2.302,-0.084,1.686
H19,-2.412,-1.640,-2.400
H20,-1.610,-0.296,-3.196
H21,-0.926,-1.936,-3.337

Bonds of each atom but hydrogen, with their lengths:
C1: S2 1.803, H11 1.087, H12 1.087, H13 1.086
S2: C1 1.803, C3 1.802
C3: S2 1.802, C4 1.522, H14 1.088, H15 1.089
C4: C3 1.522, C5 1.506, O7 1.440, H16 1.090
C5: C4 1.506, F6 1.385, H17 1.087, H18 1.088
F6: C5 1.385
O7: C4 1.440, C8 1.348
C8: O7 1.348, C9 1.499, O10 1.205
C9: C8 1.499, H19 1.088, H20 1.088, H21 1.083
O10: C8 1.205

Double bond: C8=O10

C4 [C@@H]: H16, C5, O7 clockwise seen from C3

SMILES: CSC[C@@H](CF)OC(C)=O

atom,x (Å),y (Å),z (Å)
N1,-1.213,1.135,0.794
C2,0.089,0.719,0.325
O3,1.047,1.665,0.761
C4,0.417,-0.667,0.881
C5,-0.529,-1.785,0.462
O6,-1.844,-1.622,0.955
C7,-0.005,0.726,-1.207
N8,1.220,0.155,-1.840
O9,1.075,-0.724,-2.668
O10,2.304,0.609,-1.485
H11,-1.379,2.093,0.513
H12,-1.201,1.133,1.808
H13,1.863,1.505,0.271
H14,1.434,-0.926,0.576
H15,0.426,-0.581,1.969
H16,-0.531,-1.893,-0.628
H17,-0.160,-2.724,0.870
H18,-2.099,-0.710,0.774
H19,-0.076,1.753,-1.560
H20,-0.837,0.134,-1.566

Bonds of each atom but hydrogen, with their lengths:
N1: C2 1.445, H11 1.012, H12 1.014
C2: N1 1.445, O3 1.415, C4 1.529, C7 1.535
O3: C2 1.415, H13 0.965
C4: C2 1.529, C5 1.523, H14 1.093, H15 1.091
C5: C4 1.523, O6 1.414, H16 1.095, H17 1.088
O6: C5 1.414, H18 0.964
C7: C2 1.535, N8 1.492, H19 1.088, H20 1.082
N8: C7 1.492, O9 1.216, O10 1.228
O9: N8 1.216
O10: N8 1.228

Double bond: N8=O9

SMILES: N[C@@](O)(CCO)C[N+](=O)[O-]

atom,x (Å),y (Å),z (Å)
C1,-1.018,-2.357,1.405
C2,-0.727,-0.886,1.247
O3,-0.732,-0.115,2.189
N4,-0.486,-0.462,-0.025
C5,-0.169,0.915,-0.298
C6,-0.073,1.270,-1.767
C7,1.201,1.655,-1.643
Br8,2.416,2.415,-2.838
C9,1.337,1.343,-0.176
H10,-0.852,-2.928,0.493
H11,-0.393,-2.753,2.201
H12,-2.057,-2.471,1.709
H13,-0.373,-1.138,-0.759
H14,-0.825,1.547,0.297
H15,-0.784,1.253,-2.578
H16,2.004,0.519,0.068
H17,1.532,2.193,0.474

Bonds of each atom but hydrogen, with their lengths:
C1: C2 1.508, H10 1.089, H11 1.087, H12 1.089
C2: C1 1.508, O3 1.217, N4 1.362
O3: C2 1.217
N4: C2 1.362, C5 1.439, H13 1.004
C5: N4 1.439, C6 1.514, C9 1.570, H14 1.088
C6: C5 1.514, C7 1.337, H15 1.079
C7: C6 1.337, Br8 1.866, C9 1.506
Br8: C7 1.866
C9: C5 1.570, C7 1.506, H16 1.088, H17 1.088

Double bonds: C2=O3, C6=C7

SMILES: CC(=O)N[C@@H]1C=C(Br)C1

atom,x (Å),y (Å),z (Å)
C1,-0.879,2.463,-2.800
C2,-0.381,1.702,-1.816
C3,-0.910,1.692,-0.466
C4,-0.429,0.932,0.525
O5,0.648,0.116,0.341
C6,0.890,-0.792,1.398
C7,-0.029,-1.981,1.381
C8,-0.919,-2.216,0.420
C9,2.318,-1.279,1.225
O10,2.932,-1.817,2.109
H11,-1.717,3.125,-2.627
H12,-0.458,2.440,-3.793
H13,0.460,1.051,-2.016
H14,-1.748,2.333,-0.230
H15,-0.855,0.934,1.521
H16,0.829,-0.281,2.364
H17,0.101,-2.669,2.206
H18,-1.544,-3.095,0.452
H19,-1.046,-1.535,-0.410
H20,2.739,-1.124,0.217

Bonds of each atom but hydrogen, with their lengths:
C1: C2 1.340, H11 1.082, H12 1.079
C2: C1 1.340, C3 1.450, H13 1.082
C3: C2 1.450, C4 1.338, H14 1.081
C4: C3 1.338, O5 1.364, H15 1.083
O5: C4 1.364, C6 1.414
C6: O5 1.414, C7 1.503, C9 1.519, H16 1.095
C7: C6 1.503, C8 1.331, H17 1.082
C8: C7 1.331, H18 1.079, H19 1.081
C9: C6 1.519, O10 1.203, H20 1.103
O10: C9 1.203

Double bonds: C1=C2, C3=C4, C7=C8, C9=O10

C6 [C@@H]: H16, C7, C9 clockwise seen from O5
C3=C4 Z: C2 and O5 on the same side

SMILES: C=C/C=C\O[C@@H](C=C)C=O

atom,x (Å),y (Å),z (Å)
C1,-1.627,-2.819,2.844
C2,-0.704,-1.640,2.980
O3,-1.019,-0.594,3.500
N4,0.603,-1.896,2.531
C5,1.064,-1.301,1.500
C6,0.352,-0.368,0.635
C7,0.958,0.159,-0.438
C8,0.377,1.136,-1.420
C9,-1.067,1.497,-1.093
C10,0.450,0.510,-2.817
C11,1.242,2.401,-1.394
H12,-1.691,-3.117,1.797
H13,-2.610,-2.557,3.221
H14,-1.222,-3.664,3.398
H15,2.096,-1.517,1.227
H16,-0.664,-0.106,0.896
H17,1.988,-0.134,-0.635
H18,-1.149,1.950,-0.106
H19,-1.440,2.214,-1.825
H20,-1.711,0.618,-1.124
H21,0.078,1.215,-3.561
H22,-0.155,-0.396,-2.869
H23,1.477,0.251,-3.076
H24,1.200,2.881,-0.416
H25,0.887,3.111,-2.142
H26,2.284,2.167,-1.617

Bonds of each atom but hydrogen, with their lengths:
C1: C2 1.503, H12 1.090, H13 1.085, H14 1.089
C2: C1 1.503, O3 1.210, N4 1.405
O3: C2 1.210
N4: C2 1.405, C5 1.277
C5: N4 1.277, C6 1.458, H15 1.089
C6: C5 1.458, C7 1.340, H16 1.081
C7: C6 1.340, C8 1.502, H17 1.089
C8: C7 1.502, C9 1.524, C10 1.533, C11 1.533
C9: C8 1.524, H18 1.089, H19 1.090, H20 1.090
C10: C8 1.533, H21 1.090, H22 1.091, H23 1.090
C11: C8 1.533, H24 1.090, H25 1.091, H26 1.091

Double bonds: C2=O3, N4=C5, C6=C7

N4=C5 Z: C2 and C6 on the same side
C6=C7 E: C5 and C8 on opposite sides

SMILES: CC(=O)/N=C\C=C\C(C)(C)C

atom,x (Å),y (Å),z (Å)
C1,-1.003,-4.901,4.952
S2,0.097,-3.567,4.443
C3,-0.823,-2.918,3.113
C4,-0.261,-2.288,2.065
C5,-1.055,-1.659,1.034
C6,-0.587,-0.996,-0.048
C7,0.810,-0.777,-0.365
C8,1.275,-0.109,-1.436
C9,0.454,0.545,-2.507
C10,0.468,2.053,-2.394
C11,0.057,2.673,-1.213
C12,0.045,4.057,-1.106
C13,0.455,4.845,-2.178
C14,0.874,4.238,-3.354
C15,0.878,2.850,-3.459
H16,-1.083,-5.656,4.175
H17,-1.988,-4.509,5.198
H18,-0.568,-5.344,5.844
H19,-1.903,-2.986,3.199
H20,0.819,-2.250,2.001
H21,-2.129,-1.737,1.153
H22,-1.323,-0.585,-0.726
H23,1.543,-1.174,0.324
H24,2.347,0.008,-1.535
H25,0.850,0.265,-3.484
H26,-0.576,0.190,-2.474
H27,-0.248,2.063,-0.371
H28,-0.279,4.522,-0.185
H29,0.449,5.923,-2.094
H30,1.198,4.842,-4.191
H31,1.203,2.381,-4.380

Bonds of each atom but hydrogen, with their lengths:
C1: S2 1.802, H16 1.086, H17 1.088, H18 1.087
S2: C1 1.802, C3 1.743
C3: S2 1.743, C4 1.346, H19 1.086
C4: C3 1.346, C5 1.445, H20 1.083
C5: C4 1.445, C6 1.353, H21 1.083
C6: C5 1.353, C7 1.449, H22 1.082
C7: C6 1.449, C8 1.345, H23 1.081
C8: C7 1.345, C9 1.500, H24 1.083
C9: C8 1.500, C10 1.512, H25 1.091, H26 1.090
C10: C9 1.512, C11 1.396, C15 1.392
C11: C10 1.396, C12 1.388, H27 1.084
C12: C11 1.388, C13 1.392, H28 1.081
C13: C12 1.392, C14 1.388, H29 1.081
C14: C13 1.388, C15 1.392, H30 1.082
C15: C10 1.392, C14 1.392, H31 1.083

Double bonds: C3=C4, C5=C6, C7=C8
Aromatic bonds: C10:C11, C10:C15, C11:C12, C12:C13, C13:C14, C14:C15

C3=C4 E: S2 and C5 on opposite sides
C5=C6 Z: C4 and C7 on the same side
C7=C8 Z: C6 and C9 on the same side

SMILES: CS/C=C/C=C\C=C/Cc1ccccc1

atom,x (Å),y (Å),z (Å)
C1,1.750,0.574,1.013
N2,0.475,0.409,0.341
C3,0.210,-0.738,-0.079
O4,-0.951,-1.064,-0.738
C5,-1.883,-0.095,-0.961
F6,-1.420,0.891,-1.713
F7,-2.879,-0.679,-1.607
F8,-2.360,0.416,0.163
H9,2.328,-0.352,1.079
H10,1.570,0.950,2.018
H11,2.334,1.320,0.480
H12,0.826,-1.630,0.002

Bonds of each atom but hydrogen, with their lengths:
C1: N2 1.451, H9 1.094, H10 1.088, H11 1.087
N2: C1 1.451, C3 1.250
C3: N2 1.250, O4 1.374, H12 1.087
O4: C3 1.374, C5 1.363
C5: O4 1.363, F6 1.324, F7 1.323, F8 1.324
F6: C5 1.324
F7: C5 1.323
F8: C5 1.324

Double bond: N2=C3

N2=C3 E: C1 and O4 on opposite sides

SMILES: C/N=C/OC(F)(F)F